Calculated conformers (gas phase, atoms numbered as in the SMILES, hydrogens last, ±0.4 kJ/mol):

CC(=O)Cc1cc([N+](=O)[O-])n[nH]1

conformer	shape	ΔE (kJ/mol)
1	C1-C2-C4-C5 158°; C2-C4-C5-C6 -154°; C6-C7-N8-O9 -180°; hydrogen bond N12-H···O3 2.10 Å	0.0
2	C1-C2-C4-C5 -66°; C2-C4-C5-C6 -59°; C6-C7-N8-O9 1°	15.3

C[S@](=O)[C@H]1CC[C@H](N)C1=O

conformer	shape	ΔE (kJ/mol)
1	C1-S2-C4-C5 64°; C6-C7-N8-H20 92°	0.0
2	C1-S2-C4-C5 167°; C6-C7-N8-H20 -174°	0.8
3	C1-S2-C4-C5 64°; C6-C7-N8-H20 -177°	0.9
4	C1-S2-C4-C5 166°; C6-C7-N8-H20 67°	1.8
5	C1-S2-C4-C5 166°; C6-C7-N8-H20 -170°	4.8

C[S@](=O)[C@@H]1CC[C@H](N)C1=O

conformer	shape	ΔE (kJ/mol)
1	C1-S2-C4-C5 -176°; C6-C7-N8-H20 -63°	0.0
2	C1-S2-C4-C5 63°; C6-C7-N8-H20 -158°	10.3
3	C1-S2-C4-C5 173°; C6-C7-N8-H20 -154°	11.3
4	C1-S2-C4-C5 74°; C6-C7-N8-H20 -178°	15.9
5	C1-S2-C4-C5 -174°; C6-C7-N8-H20 76°	20.3

C[S@](=O)[C@@H]1CC[C@@H](N)C1=O

conformer	shape	ΔE (kJ/mol)
1	C1-S2-C4-C5 179°; C6-C7-N8-H20 -95°	0.0
2	C1-S2-C4-C5 179°; C6-C7-N8-H20 64°	0.4
3	C1-S2-C4-C5 179°; C6-C7-N8-H20 169°	8.7
4	C1-S2-C4-C5 175°; C6-C7-N8-H20 -37°	9.8
5	C1-S2-C4-C5 74°; C6-C7-N8-H20 58°	11.5

O=c1cc(C2CCC2)[nH]c(=O)[nH]1

conformer	shape	ΔE (kJ/mol)
1	C3-C4-C5-C6 127°	0.0
2	C3-C4-C5-C6 -100°	3.0
3	C3-C4-C5-C6 52°	4.3
4	C3-C4-C5-C6 -129°	5.2

C1CC[C@H]2N[C@H]3CCCC[C@H]3OC[C@@H]2C1

conformer	shape	ΔE (kJ/mol)
1	N5 on C4 equatorial; C13 on C14 equatorial; N5 on C6 axial; O12 on C11 equatorial	0.0
2	differs in other angles	14.6
3	differs in other angles	27.7